Conformers (calculated, isolated molecules, atoms numbered as in the SMILES, hydrogens last, machine-learned potential, ±0.1 kcal/mol)

C[C@H](OC(F)(F)F)C(=O)O

conformer	shape	relative energy (kcal/mol)
1	C1-C2-O3-C4 155°; C2-O3-C4-F5 175°; C1-C2-C8-O9 -86°; C2-C8-O10-H15 -178°	0.00
2	C1-C2-O3-C4 149°; C2-O3-C4-F5 -68°; C1-C2-C8-O9 102°; C2-C8-O10-H15 177°	0.03
3	C1-C2-O3-C4 106°; C2-O3-C4-F5 -178°; C1-C2-C8-O9 -58°; C2-C8-O10-H15 1°; hydrogen bond O10-H···O3 1.97 Å	1.12
4	C1-C2-O3-C4 -53°; C2-O3-C4-F5 -40°; C1-C2-C8-O9 -21°; C2-C8-O10-H15 178°	2.11
5	C1-C2-O3-C4 -45°; C2-O3-C4-F5 -40°; C1-C2-C8-O9 133°; C2-C8-O10-H15 -177°	2.79

CC(C)/C=C/CN(C)C

conformer	shape	relative energy (kcal/mol)
1	C1-C2-C4-C5 -118°; C4-C5-C6-N7 124°; C5-C6-N7-C8 170°	0.00
2	C1-C2-C4-C5 3°; C4-C5-C6-N7 -122°; C5-C6-N7-C8 68°	0.28

CC(C)(C)CC#CCS(C)(=O)=O

conformer	shape	relative energy (kcal/mol)
1	C1-C2-C5-C6 178°; C7-C8-S9-C10 -60°	0.00
2	C1-C2-C5-C6 -60°; C7-C8-S9-C10 59°	0.76
3	C1-C2-C5-C6 -61°; C7-C8-S9-C10 180°	1.89
4	C1-C2-C5-C6 -62°; C7-C8-S9-C10 177°	2.24